Calculated positions (Å), relaxed molecules. Atoms in no particular order

atom x y z
C1 -1.761 -1.606 0.760
C2 0.928 1.724 -1.030
H3 -1.254 -1.330 1.683
C4 0.718 -0.756 -0.882
H5 1.302 -2.751 1.537
O6 1.383 -1.911 1.079
H7 0.639 1.561 -2.072
H8 0.346 -0.796 -1.900
H9 -2.731 -2.035 0.998
H10 1.909 2.205 -1.062
H11 1.380 -2.775 -0.803
S12 -0.831 -2.885 -0.103
C13 -0.042 2.683 -0.396
H14 -0.059 3.681 -0.820
C15 -0.860 2.398 0.615
C16 1.041 0.411 -0.325
H17 -1.894 -0.730 0.132
H18 -0.880 1.418 1.069
H19 -1.533 3.145 1.013
H20 1.401 0.420 0.696
C21 0.801 -2.075 -0.192

Bonds of each atom but hydrogen, with their lengths:
C1: H3 1.089, H9 1.087, S12 1.802, H17 1.086
C2: H7 1.094, H10 1.093, C13 1.504, C16 1.495
C4: H8 1.085, C16 1.333, C21 1.491
O6: H5 0.960, C21 1.408
S12: C1 1.802, C21 1.824
C13: C2 1.504, H14 1.084, C15 1.331
C15: C13 1.331, H18 1.080, H19 1.081
C16: C2 1.495, C4 1.333, H20 1.083
C21: C4 1.491, O6 1.408, H11 1.095, S12 1.824

Double bonds: C4=C16, C13=C15

SMILES: C=CC/C=C/[C@@H](O)SC

Atoms in the order of the SMILES: C15, C13, C2, C16, C4, C21, O6, S12, C1


atom x y z
H1 1.217 -1.932 1.730
F2 -0.467 1.940 5.147
H3 -0.420 -2.372 -1.555
C4 1.180 -0.443 -0.556
H5 0.938 2.112 0.348
H6 -1.746 0.779 -3.448
C7 1.090 0.033 0.881
C8 -2.048 -2.070 -4.098
H9 1.501 -1.489 -0.546
C10 -0.832 -1.377 -1.710
H11 0.750 2.894 2.681
H12 -2.806 1.021 -2.041
C13 0.878 0.919 3.513
H14 1.031 -1.146 4.066
C15 2.276 0.349 -1.245
H16 -0.514 0.683 -1.393
H17 -1.253 -1.510 -4.590
F18 0.946 0.464 5.824
H19 -2.936 -2.068 -4.730
P20 -2.478 -1.352 -2.461
O21 2.093 1.123 -2.151
C22 1.117 -0.874 1.936
H23 3.288 0.189 -0.832
F24 1.632 2.401 5.173
H25 -3.500 0.519 -3.576
C26 1.009 -0.437 3.251
C27 0.749 1.424 4.918
C28 -2.631 0.413 -2.927
H29 -1.732 -3.104 -3.970
C30 0.849 1.839 2.467
C31 0.956 1.396 1.159
C32 -0.138 -0.326 -1.265

Bonds of each atom but hydrogen, with their lengths:
F2: C27 1.341
C4: C7 1.516, H9 1.094, C15 1.518, C32 1.501
C7: C4 1.516, C22 1.392, C31 1.398
C8: H17 1.090, H19 1.090, P20 1.839, H29 1.089
C10: H3 1.088, P20 1.809, C32 1.336
C13: C26 1.387, C27 1.499, C30 1.393
C15: C4 1.518, O21 1.206, H23 1.105
F18: C27 1.335
P20: C8 1.839, C10 1.809, C28 1.832
O21: C15 1.206
C22: H1 1.082, C7 1.392, C26 1.390
F24: C27 1.341
C26: C13 1.387, H14 1.080, C22 1.390
C27: F2 1.341, C13 1.499, F18 1.335, F24 1.341
C28: H6 1.090, H12 1.089, P20 1.832, H25 1.090
C30: H11 1.081, C13 1.393, C31 1.385
C31: H5 1.082, C7 1.398, C30 1.385
C32: C4 1.501, C10 1.336, H16 1.084

Double bonds: C10=C32, C15=O21
Aromatic bonds: C7:C22, C7:C31, C13:C26, C13:C30, C22:C26, C30:C31

SMILES: CP(C)/C=C/[C@@H](C=O)c1ccc(C(F)(F)F)cc1

Atoms in the order of the SMILES: C28, P20, C8, C10, C32, C4, C15, O21, C7, C22, C26, C13, C27, F24, F18, F2, C30, C31


atom x y z
C1 -1.061 0.897 0.749
C2 0.303 0.503 0.510
C3 2.368 -1.898 -1.426
H4 -1.840 0.343 0.237
H5 0.599 -2.333 -2.347
H6 -0.157 -1.033 -0.824
C7 0.649 -0.504 -0.322
H8 2.792 -0.421 -0.026
H9 3.415 -2.152 -1.525
H10 -0.643 2.471 2.085
C11 -1.413 1.910 1.568
C12 -2.759 2.295 1.802
N13 1.521 -2.697 -2.175
H14 1.931 -3.100 -2.998
C15 2.003 -0.921 -0.570
H16 -4.895 2.946 2.212
H17 1.081 1.050 1.033
C18 -3.895 2.646 2.021

Bonds of each atom but hydrogen, with their lengths:
C1: C2 1.440, H4 1.084, C11 1.349
C2: C1 1.440, C7 1.351, H17 1.085
C3: H9 1.082, N13 1.384, C15 1.349
C7: C2 1.351, H6 1.087, C15 1.438
C11: C1 1.349, H10 1.084, C12 1.419
C12: C11 1.419, C18 1.209
N13: C3 1.384, H5 1.006, H14 1.004
C15: C3 1.349, C7 1.438, H8 1.081
C18: C12 1.209, H16 1.061

Double bonds: C1=C11, C2=C7, C3=C15
Triple bond: C12#C18

SMILES: C#C/C=C/C=C/C=C\N

Atoms in the order of the SMILES: C18, C12, C11, C1, C2, C7, C15, C3, N13


atom x y z
C1 0.360 3.022 0.394
H2 -0.264 -2.724 -4.468
C3 -0.491 -3.427 -3.666
H4 -2.540 2.227 1.636
C5 0.508 -3.284 -2.520
H6 -2.096 1.544 3.198
H7 1.360 2.822 0.007
H8 -0.467 -4.433 -4.083
C9 0.207 -1.592 -0.685
C10 0.206 -0.235 -0.167
H11 -0.343 2.961 -0.437
H12 0.346 4.050 0.764
H13 -0.060 -2.384 0.008
C14 1.150 1.964 3.153
C15 -1.791 2.254 2.428
H16 0.924 1.253 3.949
H17 1.147 2.964 3.589
H18 0.773 -1.095 -2.635
H19 -1.802 3.251 2.872
H20 0.278 -3.999 -1.729
H21 1.507 -3.528 -2.890
H22 -1.504 -3.222 -3.322
H23 -0.364 -0.722 1.768
H24 0.476 0.542 -0.878
C25 0.516 -1.901 -1.952
H26 2.159 1.755 2.796
Si27 -0.094 1.836 1.764
C28 -0.102 0.099 1.101

Bonds of each atom but hydrogen, with their lengths:
C1: H7 1.091, H11 1.090, H12 1.093, Si27 1.868
C3: H2 1.090, C5 1.527, H8 1.089, H22 1.089
C5: C3 1.527, H20 1.091, H21 1.093, C25 1.495
C9: C10 1.453, H13 1.086, C25 1.340
C10: C9 1.453, H24 1.087, C28 1.347
C14: H16 1.091, H17 1.091, H26 1.091, Si27 1.869
C15: H4 1.090, H6 1.091, H19 1.091, Si27 1.870
C25: C5 1.495, C9 1.340, H18 1.087
Si27: C1 1.868, C14 1.869, C15 1.870, C28 1.859
C28: C10 1.347, H23 1.090, Si27 1.859

Double bonds: C9=C25, C10=C28

SMILES: CC/C=C/C=C/[Si](C)(C)C

Atoms in the order of the SMILES: C3, C5, C25, C9, C10, C28, Si27, C1, C15, C14